## Computed conformers (isolated molecules, atoms numbered as in the SMILES, hydrogens last, from a machine-learned potential, ±0.1 kcal/mol)

### C=C/C=C/OCC(=C)CC=C

conformer	shape	ΔE (kcal/mol)
1	C1-C2-C3-C4 -180°; C3-C4-O5-C6 -1°; C4-O5-C6-C7 -177°; O5-C6-C7-C8 -126°; C6-C7-C9-C10 64°	0.00
2	C1-C2-C3-C4 180°; C3-C4-O5-C6 1°; C4-O5-C6-C7 177°; O5-C6-C7-C8 126°; C6-C7-C9-C10 -167°	0.53
3	C1-C2-C3-C4 180°; C3-C4-O5-C6 -176°; C4-O5-C6-C7 67°; O5-C6-C7-C8 -128°; C6-C7-C9-C10 65°	1.07
4	C1-C2-C3-C4 -180°; C3-C4-O5-C6 -1°; C4-O5-C6-C7 -177°; O5-C6-C7-C8 -128°; C6-C7-C9-C10 -90°	1.50
5	C1-C2-C3-C4 -180°; C3-C4-O5-C6 4°; C4-O5-C6-C7 -79°; O5-C6-C7-C8 136°; C6-C7-C9-C10 92°	1.93

### C=C/C=C/OCC(=C)NC(C)=O

conformer	shape	ΔE (kcal/mol)
1	C1-C2-C3-C4 180°; C3-C4-O5-C6 -1°; C4-O5-C6-C7 -178°; O5-C6-C7-C8 -136°; C6-C7-N9-C10 174°	0.00
2	C1-C2-C3-C4 179°; C3-C4-O5-C6 173°; C4-O5-C6-C7 67°; O5-C6-C7-C8 -136°; C6-C7-N9-C10 179°	0.50
3	C1-C2-C3-C4 180°; C3-C4-O5-C6 -172°; C4-O5-C6-C7 -171°; O5-C6-C7-C8 -137°; C6-C7-N9-C10 174°	1.69
4	C1-C2-C3-C4 180°; C3-C4-O5-C6 -171°; C4-O5-C6-C7 -172°; O5-C6-C7-C8 -137°; C6-C7-N9-C10 171°	1.69
5	C1-C2-C3-C4 -180°; C3-C4-O5-C6 5°; C4-O5-C6-C7 -79°; O5-C6-C7-C8 -14°; C6-C7-N9-C10 28°	2.18

### C=C/C=C\OCC(=C)NC(C)=O

conformer	shape	ΔE (kcal/mol)
1	C1-C2-C3-C4 -179°; C3-C4-O5-C6 -164°; C4-O5-C6-C7 -172°; O5-C6-C7-C8 -135°; C6-C7-N9-C10 176°	0.00
2	C1-C2-C3-C4 -179°; C3-C4-O5-C6 -176°; C4-O5-C6-C7 -174°; O5-C6-C7-C8 -137°; C6-C7-N9-C10 173°	0.04
3	C1-C2-C3-C4 -17°; C3-C4-O5-C6 -145°; C4-O5-C6-C7 67°; O5-C6-C7-C8 -140°; C6-C7-N9-C10 -180°	0.19
4	C1-C2-C3-C4 178°; C3-C4-O5-C6 168°; C4-O5-C6-C7 137°; O5-C6-C7-C8 123°; C6-C7-N9-C10 -31°	1.27
5	C1-C2-C3-C4 -178°; C3-C4-O5-C6 -173°; C4-O5-C6-C7 -175°; O5-C6-C7-C8 4°; C6-C7-N9-C10 -10°	1.72

### C=C/C=C\OCC(=C)[N+](=O)[O-]

conformer	shape	ΔE (kcal/mol)
1	C1-C2-C3-C4 -179°; C3-C4-O5-C6 161°; C4-O5-C6-C7 -81°; O5-C6-C7-C8 -1°; C6-C7-N9-O10 2°	0.00
2	C1-C2-C3-C4 178°; C3-C4-O5-C6 166°; C4-O5-C6-C7 176°; O5-C6-C7-C8 -1°; C6-C7-N9-O10 -178°	0.63
3	C1-C2-C3-C4 179°; C3-C4-O5-C6 167°; C4-O5-C6-C7 120°; O5-C6-C7-C8 110°; C6-C7-N9-O10 169°	1.68
4	C1-C2-C3-C4 179°; C3-C4-O5-C6 165°; C4-O5-C6-C7 -176°; O5-C6-C7-C8 -111°; C6-C7-N9-O10 15°	2.30

### C=C/C=C\OCC(=C)[Si](C)(C)C

conformer	shape	ΔE (kcal/mol)
1	C1-C2-C3-C4 -179°; C3-C4-O5-C6 171°; C4-O5-C6-C7 -73°; O5-C6-C7-C8 131°; C6-C7-Si9-C10 -158°	0.00
2	C1-C2-C3-C4 -179°; C3-C4-O5-C6 175°; C4-O5-C6-C7 -72°; O5-C6-C7-C8 131°; C6-C7-Si9-C10 -42°	0.01
3	C1-C2-C3-C4 -178°; C3-C4-O5-C6 -169°; C4-O5-C6-C7 -167°; O5-C6-C7-C8 -134°; C6-C7-Si9-C10 -79°	0.78
4	C1-C2-C3-C4 179°; C3-C4-O5-C6 172°; C4-O5-C6-C7 -77°; O5-C6-C7-C8 -7°; C6-C7-Si9-C10 177°	1.09

### C=C/C=C/OCC(=C)c1ccc(N)cc1

conformer	shape	ΔE (kcal/mol)
1	C1-C2-C3-C4 180°; C3-C4-O5-C6 0°; C4-O5-C6-C7 -178°; O5-C6-C7-C8 -125°; C6-C7-C9-C10 -156°	0.00
2	C1-C2-C3-C4 179°; C3-C4-O5-C6 0°; C4-O5-C6-C7 -179°; O5-C6-C7-C8 -102°; C6-C7-C9-C10 -25°	0.02
3	C1-C2-C3-C4 -180°; C3-C4-O5-C6 -2°; C4-O5-C6-C7 -70°; O5-C6-C7-C8 141°; C6-C7-C9-C10 151°	0.16
4	C1-C2-C3-C4 -179°; C3-C4-O5-C6 1°; C4-O5-C6-C7 180°; O5-C6-C7-C8 4°; C6-C7-C9-C10 42°	0.19
5	C1-C2-C3-C4 -179°; C3-C4-O5-C6 7°; C4-O5-C6-C7 -80°; O5-C6-C7-C8 -12°; C6-C7-C9-C10 31°	0.36